Tautomers, calculated (gas phase, 298.15 K, ±0.3 to 0.7 kcal/mol)

tautomer A: tautomer B | ΔH (A to B) (kcal/mol) | ΔG (A to B) (kcal/mol)
C=CCCC(=O)N=Cc1ccc(N)cc1: C=CCCC(=O)N=CC1=CCC(=N)C=C1 | 27.0 | 26.8
C=CCCC(=O)N=Cc1ccc(N)cc1: C=CCCC(=O)NC=C1C=CC(=N)C=C1 | 12.0 | 12.0
C=CCCC(=O)N=Cc1ccc(N)cc1: C=CCC=C(O)NC=C1C=CC(=N)C=C1 | 33.3 | 33.7
C=CCCC(=O)N=Cc1ccc(N)cc1: C=CCC=C(O)N=CC1=CCC(=N)C=C1 | 39.8 | 39.8
C=NC(=O)CBr: C=NC(O)=CBr | 9.6 | 10.7
C=NC(=O)CC#CC: C=NC(O)=CC#CC | 4.5 | 5.5
C=NC(=O)CC(=C)C: C=NC(O)=CC(=C)C | 8.9 | 9.9